Conformers (computed, gas phase, atoms numbered as in the SMILES, hydrogens last, from a machine-learned potential, ±0.1 kcal/mol)

C=CC/C=C\[C@H](C=O)CO

conformer	shape	energy above the lowest (kcal/mol)
1	C1-C2-C3-C4 -122°; C2-C3-C4-C5 87°; C4-C5-C6-C7 -103°; C5-C6-C7-O8 -121°; C5-C6-C9-O10 -179°; hydrogen bond O10-H···O8 2.18 Å	0.00
2	C1-C2-C3-C4 -116°; C2-C3-C4-C5 -109°; C4-C5-C6-C7 -110°; C5-C6-C7-O8 -121°; C5-C6-C9-O10 -178°; hydrogen bond O10-H···O8 2.19 Å	0.25
3	C1-C2-C3-C4 8°; C2-C3-C4-C5 -110°; C4-C5-C6-C7 47°; C5-C6-C7-O8 -136°; C5-C6-C9-O10 -171°; hydrogen bond O10-H···O8 2.14 Å	0.30
4	C1-C2-C3-C4 123°; C2-C3-C4-C5 -96°; C4-C5-C6-C7 -91°; C5-C6-C7-O8 -119°; C5-C6-C9-O10 59°; hydrogen bond O10-H···O8 2.17 Å	0.46
5	C1-C2-C3-C4 119°; C2-C3-C4-C5 -102°; C4-C5-C6-C7 -113°; C5-C6-C7-O8 -121°; C5-C6-C9-O10 -178°; hydrogen bond O10-H···O8 2.18 Å	0.50

CCC(C)(C)[C@H]1C[C@@]2(NC=O)S[C@@H]12

conformer	shape	energy above the lowest (kcal/mol)
1	C1-C2-C3-C4 -62°; C2-C3-C6-C7 60°; C7-C8-N9-C10 -61°; C8-N9-C10-O11 0°	0.00
2	C1-C2-C3-C4 -62°; C2-C3-C6-C7 -176°; C7-C8-N9-C10 -61°; C8-N9-C10-O11 0°	0.01
3	C1-C2-C3-C4 -63°; C2-C3-C6-C7 -176°; C7-C8-N9-C10 53°; C8-N9-C10-O11 -7°	1.33
4	C1-C2-C3-C4 60°; C2-C3-C6-C7 -170°; C7-C8-N9-C10 53°; C8-N9-C10-O11 -7°	1.41
5	C1-C2-C3-C4 40°; C2-C3-C6-C7 -66°; C7-C8-N9-C10 -60°; C8-N9-C10-O11 0°	1.47

BrCOCOCOc1ccccc1

conformer	shape	energy above the lowest (kcal/mol)
1	Br1-C2-O3-C4 72°; C2-O3-C4-O5 59°; O3-C4-O5-C6 73°; C4-O5-C6-O7 -79°; O5-C6-O7-C8 -70°	0.00
2	Br1-C2-O3-C4 74°; C2-O3-C4-O5 65°; O3-C4-O5-C6 74°; C4-O5-C6-O7 74°; O5-C6-O7-C8 -174°	2.17
3	Br1-C2-O3-C4 -96°; C2-O3-C4-O5 64°; O3-C4-O5-C6 69°; C4-O5-C6-O7 72°; O5-C6-O7-C8 -179°	3.43
4	Br1-C2-O3-C4 -167°; C2-O3-C4-O5 69°; O3-C4-O5-C6 72°; C4-O5-C6-O7 71°; O5-C6-O7-C8 74°	3.97
5	Br1-C2-O3-C4 100°; C2-O3-C4-O5 -64°; O3-C4-O5-C6 165°; C4-O5-C6-O7 -62°; O5-C6-O7-C8 -68°	4.13

CO[SiH2]OCc1ccc(C(F)(F)F)cc1

conformer	shape	energy above the lowest (kcal/mol)
1	C1-O2-Si3-O4 -63°; O2-Si3-O4-C5 -60°; Si3-O4-C5-C6 85°; O4-C5-C6-C7 -110°; C8-C9-C10-F11 -145°	0.00
2	C1-O2-Si3-O4 85°; O2-Si3-O4-C5 -80°; Si3-O4-C5-C6 76°; O4-C5-C6-C7 -136°; C8-C9-C10-F11 -7°	0.38
3	C1-O2-Si3-O4 65°; O2-Si3-O4-C5 63°; Si3-O4-C5-C6 178°; O4-C5-C6-C7 -4°; C8-C9-C10-F11 11°	0.85
4	C1-O2-Si3-O4 67°; O2-Si3-O4-C5 71°; Si3-O4-C5-C6 97°; O4-C5-C6-C7 58°; C8-C9-C10-F11 152°	1.67
5	C1-O2-Si3-O4 -63°; O2-Si3-O4-C5 168°; Si3-O4-C5-C6 -171°; O4-C5-C6-C7 -177°; C8-C9-C10-F11 52°	2.20

C[Si](C)(C)[C@@H]1CC[C@@H](Cl)CC1

conformer	shape	energy above the lowest (kcal/mol)
1	C1-Si2-C5-C6 -58°; Si2 on C5 equatorial; Cl9 on C8 equatorial	0.00
2	C1-Si2-C5-C6 -170°	6.26
3	C1-Si2-C5-C6 -51°	6.34

N=C(CC(F)F)OCBr

conformer	shape	energy above the lowest (kcal/mol)
1	N1-C2-C3-C4 -120°; C2-C3-C4-F5 64°; N1-C2-O7-C8 1°; C2-O7-C8-Br9 179°	0.00
2	N1-C2-C3-C4 -20°; C2-C3-C4-F5 171°; N1-C2-O7-C8 6°; C2-O7-C8-Br9 -77°	0.07
3	N1-C2-C3-C4 -105°; C2-C3-C4-F5 -73°; N1-C2-O7-C8 6°; C2-O7-C8-Br9 81°	0.22
4	N1-C2-C3-C4 19°; C2-C3-C4-F5 72°; N1-C2-O7-C8 7°; C2-O7-C8-Br9 -77°	0.31
5	N1-C2-C3-C4 -59°; C2-C3-C4-F5 64°; N1-C2-O7-C8 1°; C2-O7-C8-Br9 -179°	1.54

15
N=C(CC(F)F)OCBr conformer 1, 0.00 kcal/mol
N 0.065 1.402 1.216
C 0.245 0.391 0.479
C 1.198 0.206 -0.665
C 0.478 -0.114 -1.953
F -0.302 0.939 -2.312
F 1.392 -0.291 -2.940
O -0.471 -0.743 0.670
C -1.408 -0.668 1.726
Br -2.310 -2.364 1.791
H 0.669 2.164 0.931
H 1.785 1.109 -0.817
H 1.870 -0.622 -0.441
H -0.151 -0.999 -1.899
H -2.147 0.102 1.538
H -0.912 -0.512 2.677

15
N=C(CC(F)F)OCBr conformer 2, 0.07 kcal/mol
N -0.581 0.619 1.081
C 0.060 0.168 0.094
C -0.614 -0.476 -1.078
C -2.002 -0.957 -0.746
F -2.615 -1.351 -1.895
F -1.929 -2.048 0.058
O 1.415 0.197 -0.126
C 2.225 0.682 0.889
Br 2.197 2.632 1.018
H -0.005 1.090 1.771
H -0.678 0.252 -1.887
H -0.025 -1.319 -1.434
H -2.622 -0.214 -0.255
H 1.932 0.308 1.866
H 3.243 0.416 0.642

15
N=C(CC(F)F)OCBr conformer 3, 0.22 kcal/mol
N 1.234 -1.007 -0.843
C 0.639 -0.098 -0.198
C 0.490 0.045 1.290
C -0.902 -0.314 1.766
F -1.789 0.648 1.428
F -0.889 -0.390 3.123
O 0.005 0.917 -0.839
C -0.068 0.825 -2.230
Br -1.512 -0.356 -2.787
H 1.658 -1.677 -0.213
H 1.192 -0.621 1.786
H 0.692 1.071 1.597
H -1.266 -1.264 1.377
H 0.838 0.415 -2.658
H -0.322 1.809 -2.598

15
N=C(CC(F)F)OCBr conformer 4, 0.31 kcal/mol
N -1.110 0.183 -0.791
C -0.111 0.183 -0.023
C 0.177 -0.939 0.927
C -0.542 -2.208 0.551
F 0.031 -2.750 -0.553
F -0.393 -3.109 1.560
O 0.852 1.153 0.121
C 0.663 2.352 -0.549
Br 1.076 2.232 -2.455
H -1.160 0.988 -1.407
H -0.130 -0.644 1.931
H 1.247 -1.136 0.953
H -1.601 -2.075 0.354
H 1.365 3.064 -0.139
H -0.363 2.705 -0.482